Reaction enthalpies from bond strengths, calculated (isolated molecules, 298.15 K, bond dissociation enthalpies in kcal/mol, machine-learned potential, ±0.6 kcal/mol)

O=C(CCl)c1cccc(S)c1 + CCl → CC(Cl)C(=O)c1cccc(S)c1 + Cl: ΔH -10.8 kcal/mol
  broken: C-H in O=C(CCl)c1cccc(S)c1 90.3, C-Cl in CCl 83.6
  formed: C-C in CC(Cl)C(=O)c1cccc(S)c1 81.7, H-Cl in Cl 103.0

O=C(CCl)c1cccc([N+](=O)[O-])c1 + S → SCCl + O=Cc1cccc([N+](=O)[O-])c1: ΔH 8.4 kcal/mol
  broken: C-C in O=C(CCl)c1cccc([N+](=O)[O-])c1 80.2, S-H in S 90.9
  formed: C-S in SCCl 71.1, C-H in O=Cc1cccc([N+](=O)[O-])c1 91.6

O=C(CCl)c1ccccc1 + C → Cc1cccc(C(=O)CCl)c1 + [H][H]: ΔH 9.9 kcal/mol
  broken: C-H in O=C(CCl)c1ccccc1 112.9, C-H in C 104.7
  formed: C-C in Cc1cccc(C(=O)CCl)c1 103.6, H-H in [H][H] 104.1

O=C(CF)c1cccc(C(F)(F)F)c1 + OO → O=C(O)c1cccc(C(F)(F)F)c1 + OCF: ΔH -81.0 kcal/mol
  broken: C-C in O=C(CF)c1cccc(C(F)(F)F)c1 82.1, O-O in OO 50.1
  formed: C-O in O=C(O)c1cccc(C(F)(F)F)c1 110.1, C-O in OCF 103.1

O=C(CF)c1cccc(CO)c1 + O → OCO + O=C(CF)c1ccccc1: ΔH 6.4 kcal/mol
  broken: C-C in O=C(CF)c1cccc(CO)c1 99.4, O-H in O 118.6
  formed: C-O in OCO 98.7, C-H in O=C(CF)c1ccccc1 112.9

O=C(CO)c1cccc(-c2ccccc2)c1 + [H][H] → c1ccc(-c2ccccc2)cc1 + O=CCO: ΔH 1.0 kcal/mol
  broken: C-C in O=C(CO)c1cccc(-c2ccccc2)c1 101.0, H-H in [H][H] 104.1
  formed: C-H in c1ccc(-c2ccccc2)cc1 112.6, C-H in O=CCO 91.5